## Reaction enthalpies from bond strengths, computed (gas phase, 298.15 K, bond dissociation enthalpies in kcal/mol, ±0.5 kcal/mol)

NC(=O)c1nc2ccc(F)cc2[nH]1 + hydrogen bromide, Br -> Fc1ccc2nc(Br)[nH]c2c1 + formamide, NC=O
Broken: C-C in NC(=O)c1nc2ccc(F)cc2[nH]1 110.3, Br-H in hydrogen bromide, Br 87.2
Formed: C-Br in Fc1ccc2nc(Br)[nH]c2c1 83.4, C-H in formamide, NC=O 93.8
ΔH = 197.5 - 177.2 = 20.3 kcal/mol

CC(=O)NC(=O)NCl + hydrogen chloride, Cl -> O=C(NCl)NCl + acetaldehyde, CC=O
Broken: N-C in CC(=O)NC(=O)NCl 101.7, Cl-H in hydrogen chloride, Cl 103.0
Formed: N-Cl in O=C(NCl)NCl 60.7, C-H in acetaldehyde, CC=O 89.1
ΔH = 204.7 - 149.8 = 54.9 kcal/mol

N#CC=Cc1ccc(Cl)cc1 + hydrogen, [H][H] -> C=Cc1ccc(Cl)cc1 + hydrogen cyanide, C#N
Broken: C-C in N#CC=Cc1ccc(Cl)cc1 132.3, H-H in hydrogen, [H][H] 104.1
Formed: C-H in C=Cc1ccc(Cl)cc1 111.0, C-H in hydrogen cyanide, C#N 126.3
ΔH = 236.4 - 237.3 = -0.9 kcal/mol

CN(C)c1cnc(CO)cn1 + methane, C -> trimethylamine, CN(C)C + OCc1cnccn1
Broken: N-C in CN(C)c1cnc(CO)cn1 97.0, C-H in methane, C 104.7
Formed: N-C in trimethylamine, CN(C)C 78.8, C-H in OCc1cnccn1 108.7
ΔH = 201.7 - 187.5 = 14.2 kcal/mol